Enthalpies of isomers of C10H11N3O3S2 (computed, gas phase, 298.15 K, machine-learned potential, ±0.03 eV)

{"isomer": "COc1sc(N)nc1NS(=O)(=O)c1ccccc1", "enthalpy_above_the_lowest_of_these_ev": 0.715}
{"isomer": "CS(=O)(=O)[C@@H](Oc1ccccc1N)c1ncsn1", "enthalpy_above_the_lowest_of_these_ev": 0.506}
{"isomer": "COc1nc(Oc2csc(C)c2O)nc(SC)n1", "enthalpy_above_the_lowest_of_these_ev": 0.000}